# Reaction enthalpies from bond strengths, computed (gas phase, 298.15 K, bond dissociation enthalpies in kJ/mol, from a machine-learned potential, ±2 kJ/mol)

C=CCCC(Br)N=O + hydrogen peroxide (OO) -> C=CCCC(O)Br + O=NO; broken C-N in C=CCCC(Br)N=O 155.9, O-O in hydrogen peroxide (OO) 209.5; formed C-O in C=CCCC(O)Br 406.3, N-O in O=NO 207.5; ΔH 365.4 - 613.8 = -248.4 kJ/mol